Calculated reaction enthalpies from bond strengths (gas phase, 298.15 K, bond dissociation enthalpies in kJ/mol, from a machine-learned potential, ±2 kJ/mol):

OCc1nccc(C(F)(F)F)n1 + F → OCF + FC(F)(F)c1ccncn1: ΔH 43 kJ/mol
  broken: C-C in OCc1nccc(C(F)(F)F)n1 421, F-H in F 570
  formed: C-F in OCF 488, C-H in FC(F)(F)c1ccncn1 460